Deprotonation enthalpies, calculated (isolated molecules, 298.15 K, from a machine-learned potential, ±0.4 kcal/mol)

**OOC=CCl**

{"ion_formed": "[O-]OC=CCl", "atom": "O", "deprotonation_enthalpy_kcal_per_mol": 351.0}

**C#CC1CCCC(Cl)N1**

{"ion_formed": "[C-]#CC1CCCC(Cl)N1", "atom": "C", "deprotonation_enthalpy_kcal_per_mol": 371.7}